**Computed electron affinities of radicals (gas phase, 298.15 K, ±2 kJ/mol)**

radical,anion,electron affinity (kJ/mol)
[CH2]C(=O)NCCCO,[CH2-]C(=O)NCCCO,160.4
[CH2]C(=O)NCCCl,[CH2-]C(=O)NCCCl,166.9
[CH2]C(=O)NCCON=O,[CH2-]C(=O)NCCON=O,171.7
CC(=O)[CH]C[SiH3],CC(=O)[CH-]C[SiH3],172.2
[CH2]C(=O)NCCCC#N,[CH2-]C(=O)NCCCC#N,178.4
CC(=O)NCC[CH]C#N,CC(=O)NCC[CH-]C#N,182.4
[CH2]C(=O)OCCF,[CH2-]C(=O)OCCF,186.0
[CH2]C(=O)OCCC1CO1,[CH2-]C(=O)OCCC1CO1,188.4
[CH2]C(=O)CC[SiH3],[CH2-]C(=O)CC[SiH3],191.7
[CH2]C(=O)CCOC(C)=O,[CH2-]C(=O)CCOC(C)=O,198.4
[CH2]C(=O)OCCCCO,[CH2-]C(=O)OCCCCO,198.7
CC(=O)[CH]CS,CC(=O)[CH-]CS,198.7
CC(=O)OCCCC[O],CC(=O)OCCCC[O-],200.3
[CH2]C(=O)OCCC(C)=O,[CH2-]C(=O)OCCC(C)=O,200.7
[CH2]C(=O)CCS,[CH2-]C(=O)CCS,200.8
CC(=O)[CH]CO,CC(=O)[CH-]CO,204.3
CC(=O)[CH]COC(C)=O,CC(=O)[CH-]COC(C)=O,212.3
[CH2]C(=O)CCO,[CH2-]C(=O)CCO,220.2
CC(=O)CC[S],CC(=O)CC[S-],223.5
CC(=O)CC[O],CC(=O)CC[O-],225.6
[CH2]C(=O)OCCC(N)=O,[CH2-]C(=O)OCCC(N)=O,231.7
CC(=O)OCCC([NH])=O,CC(=O)OCCC([NH-])=O,292.6
CC(=O)[N]CCCl,CC(=O)[N-]CCCl,293.1
CC(=O)[N]CCON=O,CC(=O)[N-]CCON=O,293.9
CC(=O)[N]CCCO,CC(=O)[N-]CCCO,295.4
CC(=O)[N]CCCC#N,CC(=O)[N-]CCCC#N,303.0